**Enthalpies of isomers of C6H7F3O2 (computed, isolated molecules, 298.15 K, machine-learned potential, ±0.009 eV)**

| isomer | ΔH relative to the lowest isomer listed (eV) |
| --- | --- |
| FC(F)(F)O[C@H]1C[C@H]1[C@H]1CO1 | 0.086 |
| FC(F)(F)O[C@H]1C[C@H]1[C@@H]1CO1 | 0.094 |
| FC(F)(F)O[C@H]1C[C@@H]1[C@@H]1CO1 | 0.002 |
| FC(F)(F)O[C@H]1C[C@@H]1[C@H]1CO1 | 0.000 |